Bond strengths of COP(=O)(O)OCc1ccccc1 (calculated, gas phase, 298.15 K, ±0.6 kcal/mol)

bond: radicals formed | bond dissociation enthalpy (kcal/mol)
- O-P: CO[P](=O)OCc1ccccc1 + [OH] | 124.1
- O-H: COP([O])(=O)OCc1ccccc1 + [H] | 114.5
- O-P: CO[P](=O)O + [O]Cc1ccccc1 | 113.3
- C-H: COP(=O)(O)OCc1[c]cccc1 + [H] | 112.9
- C-H: COP(=O)(O)OCc1cc[c]cc1 + [H] | 112.8
- O-P: C[O] + O=[P](O)OCc1ccccc1 | 112.8
- C-H: COP(=O)(O)OCc1c[c]ccc1 + [H] | 112.8
- C-C: [CH2]OP(=O)(O)OC + [c]1ccccc1 | 103.3
- C-H: [CH2]OP(=O)(O)OCc1ccccc1 + [H] | 100.5
- C-O: [CH3] + [O]P(=O)(O)OCc1ccccc1 | 92.0
- C-H: COP(=O)(O)O[CH]c1ccccc1 + [H] | 86.8
- C-O: COP([O])(=O)O + [CH2]c1ccccc1 | 80.3